## Heats of reaction (calculated, isolated molecules, 298.15 K, ±0.6 kcal/mol)

reaction: heat of reaction (kcal/mol), ΔG (kcal/mol), log10 K
CSC1(Cl)CCC1NO + hydrogen ([H][H]) → CCC(NO)C(Cl)SC: -29.1, -22.0, 16.1
CSC1(Cl)CCC1NO → CSC1=C(NO)CC1 + hydrogen chloride (Cl): 16.4, 4.4, -3.3
CSC1(Cl)CCC1NO + water (O) → CSC1(O)CCC1NO + hydrogen chloride (Cl): 2.3, 2.4, -1.7
CSC1(Cl)CCC1NO + hydrogen peroxide (OO) → CS(=O)C1(Cl)CCC1NO + water (O): -51.9, -50.5, 37.0
CSC1(Cl)CCC1NO + chlorine (ClCl) → CSC1(Cl)C(Cl)CC1NO + hydrogen chloride (Cl): -27.6, -26.9, 19.7
CSC1(Cl)CCC1NO + chlorine (ClCl) → ONC1CCC1(Cl)SCCl + hydrogen chloride (Cl): -25.6, -24.8, 18.1
CSC1(Cl)CCC1NO + hydrogen ([H][H]) → CCC(Cl)(CNO)SC: -28.0, -20.7, 15.2
CSC1(Cl)CCC1NO → CSC1=CCC1NO + hydrogen chloride (Cl): 18.2, 6.8, -5.0
CSC1(Cl)OC(O)CC(S(=O)(=O)NCCCCO)O1 → CSC1(Cl)OC=CC(S(=O)(=O)NCCCCO)O1 + water (O): 14.5, 3.1, -2.2
CSC1(Cl)OC(O)CC(S(=O)(=O)NCCCCO)O1 → CSC1(Cl)OC(O)CC(S(=O)(=O)NCCCC=O)O1 + hydrogen ([H][H]): 17.3, 7.9, -5.8
CSC1(Cl)OC(O)CC(S(=O)(=O)NCCCCO)O1 + chlorine (ClCl) → CSC1(Cl)OC(O)C(Cl)C(S(=O)(=O)NCCCCO)O1 + hydrogen chloride (Cl): -24.5, -24.1, 17.7
CSC1(Cl)OC(O)CC(S(=O)(=O)NCCCCO)O1 + water (O) → CSC1(O)OC(O)CC(S(=O)(=O)NCCCCO)O1 + hydrogen chloride (Cl): -5.4, -4.4, 3.2
CSC1(Cl)OC(O)CC(S(=O)(=O)NCCCCO)O1 → C=CCCNS(=O)(=O)C1CC(O)OC(Cl)(SC)O1 + water (O): 11.4, -0.2, 0.1
CSC1(Cl)OC(O)CC(S(=O)(=O)NCCCCO)O1 + methane (C) → 1-butanol (CCCCO) + CNS(=O)(=O)C1CC(O)OC(Cl)(SC)O1: 6.0, 1.9, -1.4
CSC1(Cl)OC(O)CC(S(=O)(=O)NCCCCO)O1 → CSC1(Cl)OC(=O)CC(S(=O)(=O)NCCCCO)O1 + hydrogen ([H][H]): 11.7, 2.9, -2.1
CSC1(Cl)OC(O)CC(S(=O)(=O)NCCCCO)O1 + chlorine (ClCl) → CSC1(Cl)OC(O)CC(S(=O)(=O)NCCC(Cl)CO)O1 + hydrogen chloride (Cl): -31.8, -31.4, 23.0
CSC1(F)CCCN1 + chlorine (ClCl) → CSC1(F)CC(Cl)CN1 + hydrogen chloride (Cl): -29.7, -28.9, 21.2
CSC1(F)CCCN1 + chlorine (ClCl) → CSC1(F)CCC(Cl)N1 + hydrogen chloride (Cl): -34.8, -33.7, 24.7
CSC1(F)CCCN1 + hydrogen peroxide (OO) → CS(=O)C1(F)CCCN1 + water (O): -50.6, -48.7, 35.7